## Conformers, calculated (isolated molecules, atoms numbered as in the SMILES, hydrogens last, ±0.004 eV)

### C#CCC(=O)OC(=O)COC(C)=O

conformer: shape, relative energy (eV)
1: C2-C3-C4-O5 145°; C3-C4-O6-C7 -43°; C4-O6-C7-O8 -18°; O6-C7-C9-O10 173°; C7-C9-O10-C11 82°, 0.000
2: C2-C3-C4-O5 139°; C3-C4-O6-C7 172°; C4-O6-C7-O8 127°; O6-C7-C9-O10 -20°; C7-C9-O10-C11 -69°, 0.044
3: C2-C3-C4-O5 1°; C3-C4-O6-C7 -171°; C4-O6-C7-O8 -155°; O6-C7-C9-O10 158°; C7-C9-O10-C11 -69°, 0.053
4: C2-C3-C4-O5 15°; C3-C4-O6-C7 -42°; C4-O6-C7-O8 -21°; O6-C7-C9-O10 -26°; C7-C9-O10-C11 -59°, 0.053

### NCC(O)(O)c1ccc(Cl)cc1

1: H13-N1-C2-C3 -76°; N1-C2-C3-O4 -50°; C2-C3-O4-H17 36°; C2-C3-O5-H18 -168°; C2-C3-C6-C7 96°; hydrogen bond O4-H···N1 2.08 Å, 0.000
2: H13-N1-C2-C3 74°; N1-C2-C3-O4 -57°; C2-C3-O4-H17 55°; C2-C3-O5-H18 -178°; C2-C3-C6-C7 -77°, 0.148
3: H13-N1-C2-C3 54°; N1-C2-C3-O4 -179°; C2-C3-O4-H17 54°; C2-C3-O5-H18 180°; C2-C3-C6-C7 -88°, 0.155

### COc1ccc(C[C@H](Br)CC=O)cc1

1: C1-O2-C3-C4 1°; C5-C6-C7-C8 -83°; C6-C7-C8-Br9 77°; C7-C8-C10-C11 -66°; C8-C10-C11-O12 -5°, 0.000
2: C1-O2-C3-C4 -178°; C5-C6-C7-C8 -80°; C6-C7-C8-Br9 79°; C7-C8-C10-C11 -65°; C8-C10-C11-O12 -5°, 0.004
3: C1-O2-C3-C4 -1°; C5-C6-C7-C8 -77°; C6-C7-C8-Br9 -69°; C7-C8-C10-C11 -73°; C8-C10-C11-O12 -5°, 0.014
4: C1-O2-C3-C4 179°; C5-C6-C7-C8 -108°; C6-C7-C8-Br9 -175°; C7-C8-C10-C11 -165°; C8-C10-C11-O12 16°, 0.017
5: C1-O2-C3-C4 0°; C5-C6-C7-C8 -108°; C6-C7-C8-Br9 -175°; C7-C8-C10-C11 -165°; C8-C10-C11-O12 14°, 0.018

### CC(=O)OC[C@H](N)c1ccc([N+](=O)[O-])cc1

1: C1-C2-O4-C5 -180°; C2-O4-C5-C6 -85°; O4-C5-C6-N7 -62°; C5-C6-N7-H23 171°; C5-C6-C8-C9 88°, 0.000
2: C1-C2-O4-C5 180°; C2-O4-C5-C6 179°; O4-C5-C6-N7 -61°; C5-C6-N7-H23 176°; C5-C6-C8-C9 -93°, 0.022
3: C1-C2-O4-C5 -180°; C2-O4-C5-C6 81°; O4-C5-C6-N7 179°; C5-C6-N7-H23 66°; C5-C6-C8-C9 77°, 0.038
4: C1-C2-O4-C5 176°; C2-O4-C5-C6 -95°; O4-C5-C6-N7 57°; C5-C6-N7-H23 169°; C5-C6-C8-C9 -87°, 0.042
5: C1-C2-O4-C5 -174°; C2-O4-C5-C6 93°; O4-C5-C6-N7 -53°; C5-C6-N7-H23 -172°; C5-C6-C8-C9 -106°, 0.068

### NCCOC(=O)NCC=O

1: H11-N1-C2-C3 -179°; N1-C2-C3-O4 -65°; C2-C3-O4-C5 -180°; C3-O4-C5-O6 1°; O4-C5-N7-C8 -179°, 0.000
2: H11-N1-C2-C3 -60°; N1-C2-C3-O4 -62°; C2-C3-O4-C5 178°; C3-O4-C5-O6 1°; O4-C5-N7-C8 -180°, 0.003
3: H11-N1-C2-C3 -178°; N1-C2-C3-O4 -61°; C2-C3-O4-C5 -82°; C3-O4-C5-O6 -3°; O4-C5-N7-C8 -162°, 0.023
4: H11-N1-C2-C3 58°; N1-C2-C3-O4 -177°; C2-C3-O4-C5 -83°; C3-O4-C5-O6 -2°; O4-C5-N7-C8 179°, 0.027
5: H11-N1-C2-C3 170°; N1-C2-C3-O4 179°; C2-C3-O4-C5 -177°; C3-O4-C5-O6 1°; O4-C5-N7-C8 180°, 0.053

### CCC[Si](C)(C)[C@H](Nc1ccon1)c1ccnc(CC)n1

1: C1-C2-C3-Si4 -68°; C2-C3-Si4-C5 -153°; C3-Si4-C7-N8 174°; Si4-C7-N8-C9 165°; C7-N8-C9-C10 165°, 0.000
2: C1-C2-C3-Si4 -179°; C2-C3-Si4-C5 59°; C3-Si4-C7-N8 -61°; Si4-C7-N8-C9 179°; C7-N8-C9-C10 -29°, 0.006
3: C1-C2-C3-Si4 63°; C2-C3-Si4-C5 39°; C3-Si4-C7-N8 -70°; Si4-C7-N8-C9 164°; C7-N8-C9-C10 166°, 0.018
4: C1-C2-C3-Si4 177°; C2-C3-Si4-C5 51°; C3-Si4-C7-N8 50°; Si4-C7-N8-C9 175°; C7-N8-C9-C10 -37°, 0.036
5: C1-C2-C3-Si4 -180°; C2-C3-Si4-C5 -67°; C3-Si4-C7-N8 -69°; Si4-C7-N8-C9 174°; C7-N8-C9-C10 -38°, 0.036